# Calculated enthalpies of isomers (isolated molecules, 298.15 K)

## C12H11N3 (±3 kJ/mol)

| isomer | ΔH relative to the lowest isomer listed (kJ/mol) |
| --- | --- |
| C=CC[C@@](N)(C#N)c1ccc(C#N)cc1 | 93.6 |
| C=CCc1nccc(-c2ccncc2)n1 | 58.1 |
| N#CCc1cc(Cc2ccccc2)n[nH]1 | 52.5 |
| C=Cc1nccc(-c2ccc(N)cc2)n1 | 11.3 |
| CN(C)c1ccc2ccc(C#N)cc2n1 | 0.0 |

## C4H8BrNO (±1.4 kJ/mol)

| isomer | ΔH relative to the lowest isomer listed (kJ/mol) |
| --- | --- |
| CCC/C(Br)=N/O | 115.2 |
| CN(C)CC(=O)Br | 14.0 |
| C=CC[C@@](N)(O)Br | 0.0 |

## C15H19N5O (±1.3 kJ/mol)

| isomer | ΔH relative to the lowest isomer listed (kJ/mol) |
| --- | --- |
| C#Cc1ccnnc1/N=C\[C@@H]1CN[C@H]2C[C@@H](NO)C[C@@H]2C1 | 12.8 |
| C#Cc1ccnnc1/N=C\[C@@H]1CN[C@@H]2C[C@H](NO)C[C@@H]2C1 | 5.1 |
| C#Cc1ccnnc1/N=C/[C@@H]1CN[C@H]2C[C@@H](NO)C[C@@H]2C1 | 2.2 |
| C#Cc1ccnnc1/N=C/[C@@H]1CN[C@@H]2C[C@@H](NO)C[C@H]2C1 | 0.0 |

## C9H15F2P (±2 kJ/mol)

| isomer | ΔH relative to the lowest isomer listed (kJ/mol) |
| --- | --- |
| CP(C)[C@@H]1C[C@H]2C[C@@]2(C(F)F)C1 | 26.5 |
| CP(C)[C@@H]1CCC=C[C@H]1C(F)F | 0.0 |